# Geometry, computed (isolated molecules, Å, at the energy minimum)

## OCC[C@H]1C[C@H](OC(F)(F)F)C[C@@H](NO/C=N/O)CCO1, C11H19F3N2O5

40
OCC[C@H]1C[C@H](OC(F)(F)F)C[C@@H](NO/C=N/O)CCO1
O -3.1013 1.3568 2.6737
C -1.9022 1.4558 3.4187
C -0.9806 0.2661 3.1989
C -0.2558 0.3074 1.8600
C 0.4904 -0.9930 1.6166
C 1.3542 -1.0963 0.3711
O 2.4593 -0.1585 0.5319
C 3.6600 -0.6155 0.1779
F 3.6939 -1.0535 -1.0906
F 4.5373 0.3656 0.2990
F 4.0713 -1.6384 0.9383
C 0.6439 -0.8895 -0.9718
C 0.7079 0.5147 -1.5890
N -0.0262 0.5918 -2.8590
O -1.4058 0.2069 -2.6090
C -1.7919 -0.9073 -3.2409
N -1.0033 -1.5986 -3.9593
O -1.6942 -2.7120 -4.4806
C 0.3526 1.6958 -0.6906
C -0.9940 1.6638 0.0086
O -1.2045 0.4997 0.8049
H -2.8429 1.0381 1.8025
H -1.3702 2.3850 3.1774
H -2.1950 1.5123 4.4658
H -0.2285 0.2356 3.9909
H -1.5729 -0.6495 3.2717
H 0.4433 1.1477 1.8733
H 1.1230 -1.2048 2.4809
H -0.2536 -1.7914 1.5564
H 1.7813 -2.0990 0.3773
H -0.3960 -1.1808 -0.8398
H 1.0832 -1.5694 -1.7028
H 1.7378 0.6873 -1.9142
H 0.3238 -0.1395 -3.4769
H -2.8366 -1.1402 -3.0769
H -1.0334 -3.1137 -5.0475
H 0.3754 2.5932 -1.3119
H 1.1478 1.8065 0.0451
H -1.0919 2.5584 0.6335
H -1.8057 1.6623 -0.7135

Rotational constants (GHz): 0.263, 0.255, 0.151

## OCC[C@H]1C[C@H](OCCOc2nnnn2C(F)(F)F)c2conc21, C12H14F3N5O4

38
OCC[C@H]1C[C@H](OCCOc2nnnn2C(F)(F)F)c2conc21
O 1.6608 -1.7814 -3.8372
C 1.4395 -2.2152 -2.5127
C 1.9031 -1.2241 -1.4482
C 0.9124 -0.1100 -1.1357
C 1.3977 0.8641 -0.0315
C 0.6598 2.2087 -0.2496
O -0.6315 2.2103 0.3536
C -0.6114 2.3618 1.7572
C -1.6427 1.4500 2.3564
O -1.1540 0.1008 2.1686
C -1.9502 -0.8368 2.6264
N -3.0866 -0.7191 3.2572
N -3.4996 -2.0043 3.4933
N -2.6756 -2.8665 3.0417
N -1.6473 -2.1495 2.4889
C -0.5854 -2.7715 1.7667
F -0.4813 -4.0293 2.1231
F 0.5533 -2.1405 2.0194
F -0.8004 -2.7105 0.4572
C 0.4615 2.1870 -1.7283
C 0.1624 2.9146 -2.8265
O 0.1234 2.1081 -3.9065
N 0.4010 0.7909 -3.5082
C 0.5950 0.8717 -2.2246
H 1.1441 -0.9840 -4.0062
H 0.3846 -2.4655 -2.3482
H 2.0104 -3.1365 -2.4110
H 2.0821 -1.7713 -0.5186
H 2.8585 -0.7988 -1.7638
H -0.0334 -0.5594 -0.8191
H 2.4690 1.0331 -0.1637
H 1.2374 0.4644 0.9684
H 1.2377 3.0620 0.1131
H -0.8517 3.3940 2.0289
H 0.3699 2.1192 2.1717
H -1.7733 1.6328 3.4220
H -2.6010 1.5482 1.8502
H -0.0383 3.9525 -3.0243

Rotational constants (GHz): 0.357, 0.164, 0.126

## OCC[C@H]1C[C@H](Sc2cn[nH]c2)[C@@H](O)N1, C9H15N3O2S

30
OCC[C@H]1C[C@H](Sc2cn[nH]c2)[C@@H](O)N1
O 2.6009 2.2447 1.1175
C 2.9313 2.3449 -0.2606
C 2.0881 1.4508 -1.1549
C 0.5949 1.7915 -1.1845
C -0.2159 0.7254 -1.9231
C -0.5350 -0.3036 -0.8266
S -2.2128 -0.9500 -1.0528
C -2.2547 -2.1178 0.2490
C -1.6412 -3.3914 0.3180
N -1.9030 -4.0041 1.4644
N -2.6893 -3.1384 2.1318
C -2.9255 -1.9988 1.4508
C -0.3282 0.4479 0.5039
O 0.8197 -0.0753 1.2148
N -0.0936 1.7958 0.1088
H 2.3314 1.3371 1.2978
H 2.7910 3.3926 -0.5336
H 3.9883 2.1065 -0.4093
H 2.4742 1.5347 -2.1748
H 2.2257 0.4112 -0.8468
H 0.4706 2.7740 -1.6440
H 0.3201 0.2818 -2.7598
H -1.1407 1.1669 -2.2957
H 0.1539 -1.1462 -0.8586
H -1.0292 -3.8743 -0.4249
H -3.0389 -3.3992 3.0350
H -3.5411 -1.2074 1.8405
H -1.1902 0.3731 1.1676
H 0.5639 -0.9037 1.6299
H 0.3854 2.3312 0.8203

Rotational constants (GHz): 1.151, 0.289, 0.258

## OCC[C@H]1C[C@@H](Sc2cn[nH]c2)[C@H](O)N1, C9H15N3O2S

30
OCC[C@H]1C[C@@H](Sc2cn[nH]c2)[C@H](O)N1
O -2.2942 0.1659 -2.3074
C -2.9837 -0.2719 -1.1507
C -2.0521 -0.6623 -0.0138
C -1.2536 0.5079 0.5300
C -0.3794 0.1794 1.7507
C 0.8462 1.1007 1.6238
S 2.4525 0.2505 1.7414
C 2.3418 -0.8897 0.4188
C 1.8545 -2.2186 0.4419
N 1.9382 -2.7985 -0.7475
N 2.4819 -1.8545 -1.5386
C 2.7475 -0.7032 -0.8910
C 0.6440 1.8262 0.2800
O 0.0943 3.0898 0.5826
N -0.3138 1.0431 -0.4813
H -1.6596 0.8323 -2.0158
H -3.5776 -1.1312 -1.4571
H -3.6765 0.5019 -0.7995
H -1.3661 -1.4456 -0.3521
H -2.6488 -1.0833 0.7993
H -1.9366 1.3213 0.7839
H -0.9060 0.3323 2.6909
H -0.0742 -0.8663 1.7045
H 0.8956 1.8412 2.4205
H 1.4605 -2.7641 1.2825
H 2.6588 -2.0734 -2.5016
H 3.2040 0.1407 -1.3780
H 1.5725 1.9277 -0.2848
H -0.2557 3.4442 -0.2397
H 0.1856 0.2575 -0.8922

Rotational constants (GHz): 0.659, 0.455, 0.338

## OCC[C@H]1C[C@@H](Sc2cn[nH]c2)[C@@H](O)N1, C9H15N3O2S

30
OCC[C@H]1C[C@@H](Sc2cn[nH]c2)[C@@H](O)N1
O -2.2654 2.5742 -1.4905
C -3.2964 1.6001 -1.3789
C -2.7669 0.2130 -1.0616
C -2.1514 0.0484 0.3343
C -1.3119 -1.2446 0.4258
C 0.1322 -0.7666 0.6649
S 1.3041 -1.7785 -0.2728
C 2.8263 -1.2122 0.3776
C 3.5577 -0.0463 0.0490
N 4.6881 0.0330 0.7368
N 4.6920 -1.0759 1.5004
C 3.6040 -1.8498 1.3242
C 0.0948 0.7159 0.2762
O 0.2148 0.9064 -1.1418
N -1.1962 1.0854 0.7509
H -1.4624 2.1269 -1.7803
H -3.9708 1.9477 -0.5933
H -3.8694 1.5619 -2.3092
H -3.5912 -0.5006 -1.1500
H -2.0316 -0.0557 -1.8225
H -2.9654 0.0357 1.0616
H -1.3858 -1.8100 -0.5046
H -1.6368 -1.8966 1.2327
H 0.3964 -0.8339 1.7179
H 3.2973 0.7270 -0.6543
H 5.4698 -1.2391 2.1119
H 3.4557 -2.7727 1.8560
H 0.8701 1.3019 0.7703
H 0.7658 0.1907 -1.4866
H -1.4676 2.0144 0.4561

Rotational constants (GHz): 1.381, 0.270, 0.248

## OCC[C@H]1C[C@H]2[C@H](CCC[C@H]2/C=N/O)C[C@H]1F, C13H22FNO2

39
OCC[C@H]1C[C@H]2[C@H](CCC[C@H]2/C=N/O)C[C@H]1F
O -1.1887 -2.6606 1.2019
C -0.7717 -2.2452 2.5023
C -0.8381 -0.7328 2.5771
C 0.3756 -0.0190 1.9750
C 0.6560 -0.3594 0.5069
C -0.4484 0.1574 -0.4155
C -0.6061 1.6798 -0.2892
C 0.5600 2.4244 -0.9427
C 0.7381 2.0074 -2.3984
C 0.9372 0.5009 -2.5249
C -0.2334 -0.2393 -1.8888
C -0.1514 -1.7281 -1.9975
N 0.8412 -2.2949 -2.5555
O 0.6942 -3.6970 -2.5063
C -0.8101 2.0756 1.1766
C 0.2591 1.4941 2.0793
F -0.0283 1.8576 3.3991
H -1.0812 -3.6112 1.1378
H 0.2482 -2.5896 2.7038
H -1.4312 -2.6800 3.2569
H -1.7688 -0.4204 2.1019
H -0.9105 -0.4413 3.6252
H 1.2464 -0.3184 2.5668
H 1.6166 0.0788 0.2256
H 0.7600 -1.4370 0.3934
H -1.3839 -0.3091 -0.0938
H -1.5102 1.9649 -0.8385
H 0.3785 3.4993 -0.8741
H 1.4898 2.2320 -0.4016
H 1.5828 2.5369 -2.8410
H -0.1510 2.3005 -2.9655
H 1.8702 0.2018 -2.0430
H 1.0275 0.2098 -3.5714
H -1.1449 0.0629 -2.4216
H -0.9479 -2.3260 -1.5575
H 1.4842 -3.9994 -2.9584
H -0.8068 3.1623 1.2801
H -1.7828 1.7227 1.5237
H 1.2298 1.9395 1.8519

Rotational constants (GHz): 0.568, 0.387, 0.251